Tautomers (calculated, isolated molecules, 298.15 K, from a machine-learned potential, ±0.02 eV)

tautomer A: tautomer B | ΔH (A to B) (eV) | ΔG (A to B) (eV)
ON=C(C=C(O)O)OC(F)(F)F: O=C(O)CC(=NO)OC(F)(F)F | -0.661 | -0.703
O=C(O)C=C(NO)OC(F)(F)F: O=C(O)CC(=NO)OC(F)(F)F | -0.305 | -0.323
O=NC(CC(=O)O)OC(F)(F)F: O=C(O)CC(=NO)OC(F)(F)F | -0.648 | -0.642
O=NC(C=C(O)O)OC(F)(F)F: O=C(O)CC(=NO)OC(F)(F)F | -1.580 | -1.594
O=C(O)C=C(COc1ccccc1)NO: O=C(O)CC(COc1ccccc1)=NO | -0.347 | -0.364
O=NC(C=C(O)O)COc1ccccc1: O=C(O)CC(COc1ccccc1)=NO | -1.702 | -1.692
O=NC(COc1ccccc1)CC(=O)O: O=C(O)CC(COc1ccccc1)=NO | -0.775 | -0.732
ON=C(C=C(O)O)COc1ccccc1: O=C(O)CC(COc1ccccc1)=NO | -0.611 | -0.638
O=C(O)C=C(S)NO: O=C(O)CC(S)=NO | -0.394 | -0.421
O=NC(S)C=C(O)O: O=C(O)CC(S)=NO | -1.751 | -1.759
O=C(O)CC(=S)NO: O=C(O)CC(S)=NO | 0.106 | 0.074
ONC(=S)C=C(O)O: O=C(O)CC(S)=NO | -0.400 | -0.435
O=NCCCC(=O)O: O=C(O)CCC=NO | -0.679 | -0.659
ON=CCC=C(O)O: O=C(O)CCC=NO | -0.973 | -1.001
O=NCCC=C(O)O: O=C(O)CCC=NO | -1.685 | -1.696